# Calculated geometry and vibrations (isolated molecules, Å, at the energy minimum)

## C=C[C@H](C)c1cccs1, C8H10S

19
C8H10S
C 0.210 1.122 -2.670
C -0.316 0.209 -1.855
C -0.738 0.438 -0.427
C -0.570 1.882 0.038
C -0.023 -0.516 0.491
C -0.565 -1.346 1.433
C 0.413 -2.075 2.167
C 1.684 -1.784 1.765
S 1.696 -0.634 0.495
H 0.374 2.144 -2.358
H 0.495 0.863 -3.679
H -0.449 -0.805 -2.216
H -1.798 0.174 -0.354
H -1.148 2.563 -0.584
H 0.477 2.181 -0.000
H -0.908 1.979 1.068
H -1.629 -1.428 1.596
H 0.184 -2.780 2.950
H 2.609 -2.187 2.139

Frequencies (harmonic, cm-1): 28, 85, 133, 199, 280, 286, 335, 354, 504, 537, 568, 606, 661, 707, 714, 768, 839, 864, 878, 912, 939, 979, 1021, 1029, 1063, 1084, 1101, 1169, 1215, 1234, 1311, 1330, 1348, 1398, 1408, 1455, 1482, 1503, 1509, 1577, 1690, 3022, 3041, 3119, 3127, 3148, 3160, 3203, 3223, 3243, 3254
Zero-point energy: 410.6 kJ/mol
Entropy at 298.15 K (vibrations below 60 cm^-1 counted as 60): 391.4 J/(mol K)
Rotational constants (GHz): 2.850, 0.963, 0.858

## C=C[C@H](C)c1csc(N)c1, C8H11NS

21
C8H11NS
C 0.525 1.336 2.529
C 0.954 0.999 1.313
C 0.905 -0.392 0.746
C 2.313 -0.891 0.437
C 0.001 -0.419 -0.463
C 0.375 -0.762 -1.728
S -0.944 -0.670 -2.835
C -2.018 -0.136 -1.593
N -3.371 0.065 -1.880
C -1.381 -0.053 -0.390
H 0.590 2.352 2.888
H 0.099 0.597 3.195
H 1.373 1.758 0.660
H 0.462 -1.043 1.505
H 2.802 -0.242 -0.290
H 2.916 -0.894 1.343
H 2.290 -1.902 0.032
H 1.344 -1.065 -2.084
H -3.530 0.525 -2.763
H -3.841 0.565 -1.142
H -1.865 0.272 0.519

Frequencies (harmonic, cm-1): 38, 76, 120, 153, 188, 252, 264, 289, 312, 346, 390, 437, 510, 552, 602, 642, 706, 710, 711, 752, 814, 854, 880, 932, 952, 988, 1019, 1066, 1099, 1105, 1157, 1204, 1216, 1283, 1306, 1318, 1343, 1407, 1433, 1458, 1505, 1507, 1533, 1607, 1659, 1689, 3023, 3037, 3112, 3125, 3136, 3145, 3202, 3233, 3256, 3546, 3643
Zero-point energy: 453.6 kJ/mol
Entropy at 298.15 K (vibrations below 60 cm^-1 counted as 60): 425.0 J/(mol K)
Rotational constants (GHz): 2.080, 0.724, 0.563

## C=C[C@H](C)c1ncc(C(C)=O)cc1[C@H](NC)[C@](O)(CN)S(C)(=O)=O, C16H25N3O4S

49
C16H25N3O4S
C 2.767 2.043 -2.743
C 1.436 2.050 -2.771
C 0.601 0.835 -2.469
C -0.211 0.424 -3.704
C -0.357 1.106 -1.328
N -1.046 2.254 -1.458
C -1.943 2.582 -0.541
C -2.233 1.783 0.566
C -3.259 2.228 1.549
C -3.493 1.375 2.772
O -3.886 3.253 1.370
C -1.540 0.587 0.686
C -0.577 0.224 -0.256
C 0.094 -1.134 -0.139
N -0.842 -2.254 0.001
C -1.641 -2.473 -1.199
C 1.141 -1.294 1.010
O 1.435 -2.659 1.154
C 0.755 -0.705 2.364
N -0.391 -1.447 2.891
S 2.692 -0.505 0.454
C 3.929 -1.192 1.512
O 2.978 -0.969 -0.875
O 2.578 0.902 0.713
H 3.333 2.931 -2.985
H 3.317 1.155 -2.461
H 0.891 2.949 -3.031
H 1.285 0.032 -2.208
H -0.811 -0.465 -3.502
H -0.884 1.232 -3.991
H 0.457 0.212 -4.537
H -2.474 3.515 -0.677
H -4.243 1.854 3.393
H -3.834 0.380 2.486
H -2.567 1.255 3.335
H -1.740 -0.081 1.515
H 0.646 -1.339 -1.056
H -1.433 -2.094 0.809
H -0.979 -2.733 -2.023
H -2.227 -1.596 -1.492
H -2.318 -3.306 -1.028
H 0.689 -3.099 0.698
H 0.496 0.345 2.248
H 1.628 -0.755 3.022
H -0.650 -1.073 3.795
H -0.107 -2.407 3.046
H 3.901 -2.273 1.426
H 3.771 -0.861 2.533
H 4.865 -0.794 1.127

Frequencies (harmonic, cm-1): 28, 35, 48, 50, 56, 67, 85, 92, 98, 125, 133, 151, 157, 168, 178, 186, 197, 212, 229, 239, 244, 250, 270, 283, 289, 311, 318, 337, 341, 350, 366, 380, 408, 429, 434, 444, 488, 502, 531, 542, 556, 571, 600, 634, 635, 667, 677, 736, 760, 793, 799, 831, 872, 892, 897, 918, 946, 958, 966, 971, 973, 983, 986, 999, 1007, 1026, 1027, 1048, 1054, 1068, 1092, 1098, 1111, 1131, 1147, 1163, 1174, 1181, 1193, 1212, 1236, 1244, 1268, 1289, 1313, 1315, 1326, 1329, 1346, 1350, 1365, 1371, 1388, 1394, 1398, 1433, 1438, 1441, 1458, 1463, 1465, 1466, 1474, 1482, 1486, 1496, 1500, 1506, 1510, 1512, 1526, 1601, 1646, 1648, 1690, 1745, 3005, 3022, 3030, 3043, 3068, 3088, 3091, 3106, 3113, 3120, 3122, 3132, 3133, 3143, 3166, 3170, 3175, 3180, 3191, 3194, 3236, 3483, 3496, 3513, 3579
Zero-point energy: 1070.2 kJ/mol
Entropy at 298.15 K (vibrations below 60 cm^-1 counted as 60): 717.4 J/(mol K)
Rotational constants (GHz): 0.278, 0.198, 0.155

## C=C[C@H](C)c1ncc(C(C)=O)cc1[C@H](NC)[C@@](O)(CN)S(C)(=O)=O, C16H25N3O4S

49
C16H25N3O4S
C 0.319 0.698 3.911
C -0.732 0.619 3.095
C -1.299 -0.643 2.510
C -0.602 -1.919 2.986
C -1.497 -0.692 0.997
N -2.488 -1.561 0.689
C -2.826 -1.765 -0.572
C -2.224 -1.094 -1.639
C -2.675 -1.365 -3.035
C -1.982 -0.639 -4.160
O -3.574 -2.152 -3.249
C -1.212 -0.204 -1.330
C -0.796 -0.003 -0.008
C 0.343 0.991 0.206
N 0.011 2.329 -0.280
C -1.118 2.950 0.394
C 1.668 0.608 -0.489
O 1.537 0.614 -1.878
C 2.797 1.584 -0.066
N 3.778 1.654 -1.142
S 2.306 -1.032 0.025
C 1.325 -2.270 -0.767
O 2.155 -1.134 1.451
O 3.626 -1.135 -0.544
H 0.618 1.646 4.335
H 0.913 -0.168 4.164
H -1.286 1.524 2.871
H -2.329 -0.697 2.876
H -0.635 -1.976 4.073
H -1.125 -2.783 2.582
H 0.437 -1.946 2.666
H -3.617 -2.478 -0.765
H -2.134 0.437 -4.067
H -2.392 -0.984 -5.104
H -0.908 -0.820 -4.134
H -0.700 0.329 -2.118
H 0.567 1.063 1.268
H -0.154 2.282 -1.276
H -2.016 2.320 0.434
H -1.369 3.873 -0.125
H -0.835 3.207 1.413
H 2.395 0.991 -2.177
H 2.326 2.556 0.048
H 3.207 1.271 0.896
H 4.465 0.918 -1.052
H 4.241 2.549 -1.159
H 1.224 -2.006 -1.816
H 1.907 -3.183 -0.660
H 0.361 -2.361 -0.278

Frequencies (harmonic, cm-1): 34, 38, 42, 50, 61, 73, 87, 102, 123, 130, 144, 166, 169, 179, 186, 198, 216, 223, 234, 246, 256, 274, 281, 288, 296, 311, 320, 331, 348, 365, 371, 385, 398, 411, 447, 455, 504, 522, 529, 545, 554, 580, 618, 629, 656, 664, 716, 747, 766, 773, 793, 811, 821, 884, 895, 917, 942, 946, 954, 968, 972, 973, 983, 986, 999, 1021, 1036, 1040, 1048, 1055, 1090, 1104, 1126, 1128, 1142, 1154, 1164, 1181, 1187, 1193, 1223, 1241, 1268, 1298, 1314, 1327, 1329, 1341, 1341, 1344, 1349, 1358, 1370, 1394, 1403, 1403, 1440, 1454, 1457, 1459, 1462, 1470, 1476, 1478, 1487, 1494, 1502, 1510, 1516, 1526, 1529, 1595, 1643, 1646, 1689, 1747, 2983, 3020, 3044, 3050, 3051, 3064, 3082, 3114, 3124, 3125, 3127, 3135, 3146, 3153, 3158, 3166, 3168, 3189, 3192, 3209, 3243, 3410, 3531, 3535, 3630
Zero-point energy: 1071.2 kJ/mol
Entropy at 298.15 K (vibrations below 60 cm^-1 counted as 60): 705.9 J/(mol K)
Rotational constants (GHz): 0.275, 0.202, 0.165

## C=C[C@H](C)c1ncc(C(C)=O)cc1[C@@H](NC)[C@@](O)(CN)S(C)(=O)=O, C16H25N3O4S

49
C16H25N3O4S
C -2.650 1.521 2.279
C -1.762 2.214 1.566
C -0.286 1.918 1.538
C 0.503 3.057 2.180
C 0.149 1.662 0.105
N 0.626 2.722 -0.557
C 1.031 2.561 -1.817
C 0.995 1.342 -2.484
C 1.473 1.165 -3.888
C 2.025 2.364 -4.614
O 1.411 0.076 -4.422
C 0.476 0.247 -1.797
C 0.030 0.392 -0.493
C -0.598 -0.793 0.229
N -1.586 -1.506 -0.567
C -2.722 -0.678 -0.950
C 0.454 -1.798 0.721
O 0.908 -2.547 -0.370
C 1.626 -1.130 1.492
N 2.843 -1.898 1.594
S -0.311 -2.938 1.949
C -1.383 -4.050 1.097
O 0.775 -3.736 2.465
O -1.083 -2.134 2.858
H -2.351 0.670 2.879
H -3.698 1.787 2.280
H -2.082 3.063 0.970
H -0.117 1.015 2.125
H 0.297 4.001 1.682
H 0.225 3.140 3.229
H 1.575 2.872 2.112
H 1.404 3.453 -2.305
H 2.333 2.060 -5.608
H 2.876 2.779 -4.074
H 1.269 3.146 -4.686
H 0.433 -0.706 -2.305
H -1.119 -0.429 1.112
H -1.141 -1.900 -1.385
H -3.242 -0.352 -0.050
H -3.408 -1.273 -1.548
H -2.446 0.216 -1.521
H 1.747 -2.945 -0.102
H 1.861 -0.197 0.985
H 1.275 -0.879 2.494
H 3.379 -1.934 0.742
H 2.702 -2.812 1.997
H -1.631 -4.802 1.844
H -2.251 -3.508 0.745
H -0.835 -4.496 0.272

Frequencies (harmonic, cm-1): 28, 32, 40, 43, 55, 63, 73, 87, 108, 124, 132, 150, 158, 166, 183, 186, 196, 204, 218, 227, 238, 249, 268, 271, 289, 294, 318, 335, 344, 354, 360, 367, 386, 404, 442, 469, 488, 495, 514, 525, 530, 556, 604, 617, 628, 648, 672, 696, 722, 759, 770, 787, 824, 841, 863, 891, 925, 945, 951, 966, 970, 980, 982, 991, 995, 1012, 1024, 1049, 1054, 1066, 1091, 1110, 1125, 1142, 1146, 1154, 1166, 1187, 1195, 1220, 1232, 1239, 1264, 1282, 1306, 1311, 1318, 1328, 1343, 1344, 1363, 1374, 1384, 1395, 1396, 1411, 1413, 1432, 1439, 1460, 1462, 1470, 1477, 1487, 1491, 1492, 1496, 1498, 1504, 1508, 1528, 1600, 1642, 1649, 1684, 1746, 2995, 3046, 3047, 3060, 3067, 3068, 3086, 3118, 3118, 3123, 3123, 3130, 3132, 3143, 3146, 3168, 3171, 3177, 3196, 3213, 3229, 3533, 3538, 3648, 3743
Zero-point energy: 1067.8 kJ/mol
Entropy at 298.15 K (vibrations below 60 cm^-1 counted as 60): 724.4 J/(mol K)
Rotational constants (GHz): 0.302, 0.169, 0.142